## Computed bonds broken and formed (isolated molecules, 298.15 K, bond dissociation enthalpies in kJ/mol, machine-learned potential, ±2 kJ/mol)

ON1CCC(Cc2ccccc2)C1 + Cl (hydrogen chloride) -> ON1CCC(Cl)C1 + Cc1ccccc1 (toluene): ΔH 24 kJ/mol
  broken: C-C in ON1CCC(Cc2ccccc2)C1 316, Cl-H in Cl (hydrogen chloride) 431
  formed: C-Cl in ON1CCC(Cl)C1 348, C-H in Cc1ccccc1 (toluene) 375

ON1CCC(S)C1 + ClCl (chlorine) -> Cl (hydrogen chloride) + ON1CC(S)C(Cl)C1: ΔH -121 kJ/mol
  broken: H-C in ON1CCC(S)C1 406, Cl-Cl in ClCl (chlorine) 242
  formed: H-Cl in Cl (hydrogen chloride) 431, C-Cl in ON1CC(S)C(Cl)C1 338

ON1CCC(c2ccccc2)C1 + N (ammonia) -> Nc1ccccc1 (aniline) + ON1CCCC1: ΔH 26 kJ/mol
  broken: C-C in ON1CCC(c2ccccc2)C1 421, N-H in N (ammonia) 449
  formed: C-N in Nc1ccccc1 (aniline) 435, C-H in ON1CCCC1 409

SC1CCN(S)C1 + C (methane) -> CSC1CCN(S)C1 + [H][H] (hydrogen): ΔH 58 kJ/mol
  broken: S-H in SC1CCN(S)C1 366, C-H in C (methane) 438
  formed: S-C in CSC1CCN(S)C1 311, H-H in [H][H] (hydrogen) 435